Computed forces (eV/Å, ±0.009) and positions (Å), distorted molecules. Atoms in the order of the SMILES, hydrogens last

C=Cc1cccc(CCc2ccccc2)c1:

Energy above the relaxed shape: 6.677 eV

atom  Fx (eV/Å)  Fy (eV/Å)  Fz (eV/Å)  x (Å)   y (Å)   z (Å)
C1    -1.520     -0.842     7.284      1.517   -1.351  -2.630
C2    0.967      -0.700     -4.344     0.376   -0.731  -2.932
C3    1.896      2.145      -3.158     -0.729  -0.125  -2.171
C4    1.480      -1.551     -2.867     -1.469  0.959   -2.722
C5    5.645      -6.047     6.400      -2.422  1.599   -2.018
C6    1.640      -3.713     -1.352     -2.555  1.358   -0.632
C7    0.073      1.817      1.462      -1.871  0.217   -0.114
C8    2.867      2.428      -2.027     -2.012  -0.188  1.396
C9    -11.979    2.582      3.830      -0.934  0.648   2.252
C10   16.039     -6.555     -3.115     0.243   0.334   1.943
C11   1.344      0.435      2.256      0.904   -0.897  2.334
C12   -9.876     -1.053     3.344      2.458   -1.251  2.093
C13   6.136      4.620      -3.852     3.011   -0.558  1.209
C14   2.108      -2.901     -0.656     2.450   0.741   0.800
C15   -1.501     -0.487     0.941      1.182   1.044   1.098
C16   -1.652     -2.838     4.122      -0.819  -0.333  -0.874
H17   1.256      -0.643     -2.308     2.167   -1.954  -3.139
H18   -0.295     1.441      -2.751     1.682   -1.696  -1.438
H19   -1.205     0.869      1.885      0.406   -0.768  -4.103
H20   -0.512     -0.321     1.669      -1.275  1.197   -3.824
H21   -6.529     7.732      -5.082     -2.945  2.193   -2.438
H22   -1.840     1.437      1.144      -3.339  1.674   -0.056
H23   0.539      -1.757     0.081      -1.733  -1.183  1.523
H24   -2.603     0.641      0.617      -2.927  -0.068  1.834
H25   -0.670     -0.129     -0.228     -1.053  1.735   2.180
H26   -0.091     0.239      -1.079     -1.130  0.397   3.342
H27   0.554      0.557      -1.529     0.426   -1.478  3.202
H28   1.204      -2.061     0.954      2.666   -2.166  2.490
H29   -2.077     1.006      -0.318     4.130   -0.855  1.023
H30   -0.494     0.294      0.182      3.071   1.289   0.097
H31   -0.973     2.624      -1.070     0.787   1.844   0.609
H32   0.070      0.728      -0.436     -0.323  -1.203  -0.400

C=CCCC(O)(O)c1ccc(C(F)(F)F)cc1:

Energy above the relaxed shape: 0.547 eV

atom  Fx (eV/Å)  Fy (eV/Å)  Fz (eV/Å)  x (Å)   y (Å)   z (Å)
C1    -0.407     0.147      1.393      2.084   3.464   2.340
C2    0.219      0.119      0.698      2.376   2.183   2.117
C3    1.721      0.071      0.121      2.624   1.622   0.760
C4    1.130      -2.105     -2.066     1.658   0.518   0.424
C5    -0.359     1.044      1.125      0.232   0.889   0.134
O6    0.138      0.364      -0.385     -0.379  1.335   1.349
O7    -1.487     0.517      -0.186     0.291   1.936   -0.807
C8    0.796      0.295      1.403      -0.597  -0.260  -0.385
C9    -0.894     -1.002     -0.836     -0.459  -0.595  -1.714
C10   -0.469     -0.560     0.349      -1.189  -1.673  -2.197
C11   1.272      1.019      -0.745     -2.043  -2.432  -1.328
C12   0.916      -2.286     -0.463     -2.774  -3.589  -1.864
F13   -0.340     0.166      0.078      -3.239  -3.391  -3.093
F14   -0.427     0.211      -0.137     -3.751  -3.991  -1.062
F15   -0.573     1.435      0.193      -1.956  -4.729  -1.989
C16   1.622      2.037      0.417      -2.129  -2.127  0.009
C17   -1.700     -1.813     -2.011     -1.339  -1.013  0.509
H18   0.290      -0.307     -1.017     1.879   3.838   3.371
H19   -0.013     0.286      -0.259     1.989   4.156   1.528
H20   -0.131     0.323      -0.628     2.470   1.501   2.984
H21   -1.622     0.538      -0.272     3.695   1.183   0.792
H22   -0.040     -0.582     0.546      2.613   2.425   -0.010
H23   -0.096     0.234      0.246      1.673   -0.294  1.153
H24   -0.389     0.556      0.822      2.047   0.009   -0.513
H25   -0.323     -0.440     -0.214     0.192   2.040   1.711
H26   1.305      -0.368     0.125      -0.645  2.239   -0.936
H27   0.057      0.023      0.082      0.151   -0.009  -2.385
H28   -0.080     0.008      0.197      -1.115  -1.952  -3.245
H29   -0.268     -0.280     0.370      -2.767  -2.677  0.660
H30   0.155      0.349      1.054      -1.465  -0.725  1.510